Calculated geometry and vibrations (gas phase, Å, at the energy minimum):

C#C[C@H](Nc1c(O)cc(OC)c2c(O)c(O)ncc12)C(=O)OC, C15H14N2O6

37
C#C[C@H](Nc1c(O)cc(OC)c2c(O)c(O)ncc12)C(=O)OC C15H14N2O6
C -3.757 -1.194 0.882
C -2.633 -1.063 1.292
C -1.242 -0.917 1.723
N -0.331 -1.594 0.803
C 0.049 -0.811 -0.327
C -0.512 -1.133 -1.532
O -1.367 -2.168 -1.665
C -0.216 -0.392 -2.704
C 0.646 0.665 -2.643
O 0.973 1.425 -3.730
C 0.373 1.086 -4.971
C 1.275 1.045 -1.409
C 2.183 2.116 -1.280
O 2.578 2.921 -2.288
C 2.721 2.366 -0.019
O 3.588 3.395 0.111
N 2.440 1.653 1.062
C 1.590 0.640 0.956
C 0.964 0.284 -0.247
C -1.005 -1.467 3.127
O -0.032 -2.110 3.426
O -1.961 -1.099 3.970
C -1.764 -1.540 5.323
H -4.750 -1.309 0.524
H -1.021 0.158 1.794
H 0.461 -1.940 1.332
H -1.450 -2.548 -0.777
H -0.693 -0.694 -3.622
H 0.766 1.792 -5.694
H 0.639 0.071 -5.263
H -0.711 1.182 -4.911
H 2.125 2.629 -3.089
H 3.847 3.396 1.039
H 1.406 0.077 1.862
H -1.742 -2.625 5.359
H -0.829 -1.147 5.711
H -2.608 -1.151 5.878

Vibrational wavenumbers, cm⁻¹: 17, 35, 38, 53, 73, 89, 100, 121, 136, 146, 157, 180, 205, 207, 226, 255, 266, 285, 291, 337, 339, 357, 361, 391, 398, 434, 464, 471, 489, 519, 522, 559, 580, 591, 601, 606, 622, 644, 655, 662, 672, 691, 697, 720, 776, 794, 801, 846, 854, 905, 908, 938, 965, 982, 1048, 1054, 1102, 1146, 1176, 1184, 1186, 1200, 1206, 1220, 1226, 1236, 1269, 1300, 1320, 1328, 1345, 1351, 1379, 1406, 1421, 1448, 1453, 1475, 1482, 1498, 1498, 1505, 1506, 1516, 1524, 1563, 1634, 1674, 1691, 1794, 2182, 2977, 3037, 3070, 3113, 3156, 3167, 3172, 3190, 3233, 3463, 3514, 3680, 3716, 3797
Zero-point energy: 734.9 kJ/mol
Entropy at 298.15 K (vibrations below 60 cm^-1 counted as 60): 634.3 J/(mol K)
Rotational constants (GHz): 0.400, 0.169, 0.127

C#C[C@H](Nc1c[nH]cc1C)c1nc2ncccc2[nH]1, C14H13N5

32
C#C[C@H](Nc1c[nH]cc1C)c1nc2ncccc2[nH]1 C14H13N5
C 0.190 4.076 -1.226
C 0.479 2.968 -0.854
C 0.834 1.612 -0.429
N 0.624 0.687 -1.537
C 1.262 -0.564 -1.389
C 1.809 -1.102 -0.245
N 2.255 -2.360 -0.571
C 2.007 -2.616 -1.890
C 1.383 -1.522 -2.437
C 0.922 -1.339 -3.845
C -0.015 1.182 0.736
N 0.326 1.270 1.993
C -0.763 0.755 2.676
N -0.865 0.635 3.998
C -2.004 0.093 4.425
C -3.049 -0.338 3.594
C -2.945 -0.214 2.216
C -1.763 0.352 1.765
N -1.254 0.653 0.525
H -0.061 5.058 -1.541
H 1.871 1.612 -0.074
H 0.860 1.126 -2.415
H 1.896 -0.714 0.754
H 2.692 -2.993 0.070
H 2.291 -3.549 -2.344
H 1.098 -2.241 -4.428
H 1.449 -0.521 -4.341
H -0.144 -1.113 -3.888
H -2.104 -0.011 5.498
H -3.934 -0.766 4.040
H -3.733 -0.537 1.551
H -1.612 0.419 -0.386

Vibrational wavenumbers, cm⁻¹: 28, 37, 39, 72, 93, 129, 144, 161, 178, 240, 246, 258, 295, 327, 365, 410, 423, 445, 451, 478, 520, 547, 596, 606, 626, 642, 647, 654, 655, 675, 680, 725, 749, 778, 786, 792, 809, 823, 855, 915, 919, 938, 981, 990, 999, 1038, 1056, 1065, 1088, 1094, 1135, 1146, 1198, 1213, 1224, 1277, 1297, 1306, 1323, 1342, 1360, 1379, 1402, 1423, 1432, 1464, 1484, 1492, 1500, 1510, 1522, 1581, 1585, 1618, 1644, 1667, 2183, 3004, 3024, 3080, 3121, 3174, 3196, 3212, 3260, 3263, 3462, 3554, 3649, 3706
Zero-point energy: 660.8 kJ/mol
Entropy at 298.15 K (vibrations below 60 cm^-1 counted as 60): 539.2 J/(mol K)
Rotational constants (GHz): 0.596, 0.252, 0.208

C#C[C@H](Nc1nnc[nH]1)c1ccccc1N(C)[C@H]1SSC[C@@H]1C, C16H19N5S2

42
C#C[C@H](Nc1nnc[nH]1)c1ccccc1N(C)[C@H]1SSC[C@@H]1C C16H19N5S2
C 2.613 1.094 -3.521
C 1.915 0.758 -2.599
C 1.126 0.309 -1.444
N 1.758 -0.836 -0.752
C 3.039 -0.620 -0.251
N 4.113 -1.285 -0.579
N 5.140 -0.813 0.227
C 4.636 0.120 0.983
N 3.305 0.289 0.725
C -0.286 -0.078 -1.828
C -0.492 -0.831 -2.980
C -1.767 -1.209 -3.381
C -2.859 -0.812 -2.623
C -2.672 -0.062 -1.468
C -1.392 0.305 -1.047
N -1.206 1.096 0.118
C -2.316 1.949 0.505
C -0.524 0.424 1.208
S 0.483 1.716 2.072
S 0.322 0.866 3.942
C -1.394 0.398 3.591
C -1.403 -0.329 2.246
C -0.924 -1.770 2.383
H 3.229 1.395 -4.332
H 1.070 1.135 -0.733
H 1.798 -1.636 -1.373
H 5.177 0.698 1.710
H 2.634 0.860 1.222
H 0.365 -1.092 -3.590
H -1.904 -1.787 -4.283
H -3.861 -1.084 -2.925
H -3.533 0.237 -0.888
H -2.652 2.506 -0.366
H -3.172 1.406 0.921
H -1.963 2.654 1.254
H 0.167 -0.292 0.769
H -1.733 -0.247 4.402
H -2.001 1.302 3.569
H -2.427 -0.334 1.866
H -1.569 -2.330 3.061
H 0.093 -1.801 2.772
H -0.930 -2.269 1.414

Vibrational wavenumbers, cm⁻¹: 25, 26, 40, 52, 71, 76, 80, 99, 115, 153, 160, 180, 189, 202, 216, 229, 257, 279, 310, 316, 336, 342, 365, 386, 401, 419, 466, 507, 523, 530, 553, 565, 583, 615, 624, 637, 660, 665, 687, 707, 710, 754, 756, 773, 790, 801, 807, 830, 856, 881, 885, 893, 948, 965, 966, 991, 998, 1008, 1026, 1032, 1036, 1072, 1074, 1098, 1109, 1127, 1132, 1150, 1156, 1180, 1182, 1207, 1226, 1248, 1251, 1276, 1281, 1305, 1314, 1327, 1331, 1352, 1361, 1403, 1414, 1426, 1452, 1459, 1465, 1488, 1494, 1503, 1504, 1508, 1529, 1532, 1562, 1614, 1627, 1650, 2171, 2985, 3035, 3044, 3060, 3068, 3094, 3104, 3116, 3118, 3120, 3142, 3176, 3188, 3205, 3212, 3275, 3461, 3516, 3534
Zero-point energy: 881.4 kJ/mol
Entropy at 298.15 K (vibrations below 60 cm^-1 counted as 60): 644.2 J/(mol K)
Rotational constants (GHz): 0.246, 0.238, 0.143

C#C[C@H](Nc1nnc[nH]1)c1ccccc1N(C)[C@@H]1SSC[C@H]1C, C16H19N5S2

42
C#C[C@H](Nc1nnc[nH]1)c1ccccc1N(C)[C@@H]1SSC[C@H]1C C16H19N5S2
C -0.136 1.495 3.803
C -0.082 1.427 2.601
C -0.005 1.361 1.139
N 0.384 2.688 0.640
C 0.982 2.680 -0.605
N 1.189 1.636 -1.362
N 1.756 2.095 -2.548
C 1.867 3.385 -2.444
N 1.393 3.816 -1.233
C -1.336 0.915 0.556
C -2.327 1.854 0.292
C -3.578 1.459 -0.165
C -3.845 0.109 -0.354
C -2.858 -0.836 -0.101
C -1.598 -0.445 0.353
N -0.565 -1.407 0.605
C -1.052 -2.634 1.228
C 0.275 -1.601 -0.560
S -0.557 -2.505 -1.984
S 0.697 -4.144 -1.943
C 2.083 -3.099 -1.441
C 1.604 -2.304 -0.235
C 2.647 -1.301 0.244
H -0.192 1.540 4.862
H 0.754 0.626 0.875
H 0.900 3.213 1.330
H 2.279 4.042 -3.188
H 1.270 4.761 -0.919
H -2.110 2.899 0.457
H -4.339 2.200 -0.366
H -4.815 -0.210 -0.709
H -3.061 -1.883 -0.269
H -1.526 -3.312 0.510
H -1.771 -2.366 1.998
H -0.228 -3.161 1.702
H 0.476 -0.618 -0.986
H 2.364 -2.447 -2.269
H 2.921 -3.747 -1.183
H 1.416 -3.030 0.557
H 2.316 -0.816 1.163
H 3.591 -1.802 0.456
H 2.818 -0.531 -0.508

Vibrational wavenumbers, cm⁻¹: 16, 28, 36, 43, 52, 65, 77, 84, 99, 148, 169, 186, 202, 217, 220, 228, 256, 265, 288, 309, 328, 348, 385, 392, 416, 428, 434, 439, 468, 508, 525, 530, 544, 584, 606, 614, 638, 660, 668, 676, 714, 736, 752, 763, 778, 788, 806, 826, 835, 865, 892, 896, 948, 961, 968, 996, 999, 1010, 1025, 1062, 1066, 1072, 1089, 1095, 1101, 1120, 1140, 1151, 1173, 1176, 1185, 1211, 1216, 1243, 1245, 1278, 1283, 1297, 1310, 1316, 1353, 1359, 1368, 1375, 1409, 1425, 1435, 1456, 1464, 1486, 1499, 1500, 1509, 1514, 1523, 1529, 1558, 1620, 1630, 1648, 2176, 3004, 3032, 3046, 3070, 3088, 3101, 3104, 3106, 3111, 3120, 3141, 3183, 3194, 3204, 3212, 3277, 3462, 3575, 3674
Zero-point energy: 879.9 kJ/mol
Entropy at 298.15 K (vibrations below 60 cm^-1 counted as 60): 652.3 J/(mol K)
Rotational constants (GHz): 0.287, 0.190, 0.157

C#C[C@H](Nc1nnc[nH]1)c1ccccc1N(C)[C@@H]1SSC[C@@H]1C, C16H19N5S2

42
C#C[C@H](Nc1nnc[nH]1)c1ccccc1N(C)[C@@H]1SSC[C@@H]1C C16H19N5S2
C 4.254 1.516 -0.650
C 3.086 1.430 -0.368
C 1.665 1.321 -0.038
N 1.156 2.661 0.340
C -0.233 2.730 0.441
N -1.033 3.385 -0.358
N -2.320 3.237 0.140
C -2.234 2.489 1.204
N -0.938 2.144 1.448
C 1.420 0.351 1.102
C 1.924 0.659 2.364
C 1.581 -0.101 3.474
C 0.722 -1.185 3.318
C 0.239 -1.521 2.059
C 0.586 -0.765 0.933
N 0.079 -1.052 -0.357
C 1.063 -1.543 -1.319
C -1.244 -1.609 -0.418
S -1.255 -3.472 -0.237
S -2.267 -3.911 -1.999
C -1.848 -2.327 -2.760
C -2.041 -1.259 -1.691
C -1.765 0.155 -2.187
H 5.284 1.590 -0.895
H 1.130 0.957 -0.918
H 1.448 3.343 -0.350
H -3.059 2.175 1.818
H -0.562 1.590 2.199
H 2.555 1.531 2.469
H 1.970 0.153 4.450
H 0.440 -1.784 4.172
H -0.409 -2.381 1.955
H 1.098 -2.635 -1.325
H 2.046 -1.167 -1.049
H 0.828 -1.191 -2.322
H -1.785 -1.212 0.439
H -2.546 -2.185 -3.585
H -0.833 -2.347 -3.154
H -3.091 -1.324 -1.394
H -0.748 0.263 -2.560
H -1.910 0.889 -1.395
H -2.450 0.402 -2.998

Vibrational wavenumbers, cm⁻¹: 21, 30, 40, 52, 61, 68, 76, 98, 116, 136, 145, 175, 197, 199, 218, 221, 235, 254, 286, 312, 338, 353, 375, 384, 404, 428, 436, 472, 486, 520, 555, 558, 562, 578, 629, 642, 650, 677, 678, 717, 728, 749, 753, 776, 785, 789, 812, 831, 852, 861, 887, 906, 939, 964, 970, 1001, 1002, 1020, 1028, 1035, 1042, 1068, 1082, 1106, 1110, 1117, 1126, 1142, 1145, 1170, 1181, 1208, 1222, 1243, 1245, 1257, 1272, 1310, 1324, 1348, 1351, 1364, 1380, 1388, 1411, 1416, 1422, 1458, 1473, 1485, 1489, 1495, 1498, 1504, 1525, 1538, 1554, 1606, 1623, 1646, 2178, 3019, 3043, 3046, 3049, 3065, 3094, 3096, 3120, 3124, 3129, 3139, 3179, 3186, 3196, 3209, 3273, 3460, 3538, 3634
Zero-point energy: 880.4 kJ/mol
Entropy at 298.15 K (vibrations below 60 cm^-1 counted as 60): 651.8 J/(mol K)
Rotational constants (GHz): 0.320, 0.175, 0.155

C#C[C@](O)(Cl)c1ccc(/N=N/c2nnn(CN)n2)cn1, C10H9ClN8O

29
C#C[C@](O)(Cl)c1ccc(/N=N/c2nnn(CN)n2)cn1 C10H9ClN8O
C -0.413 3.816 5.479
C -0.455 3.941 4.283
C -0.499 4.054 2.830
O 0.540 4.815 2.375
Cl -2.108 4.857 2.411
C -0.549 2.705 2.125
C -1.235 1.615 2.644
C -1.246 0.447 1.901
C -0.573 0.418 0.684
N -0.623 -0.809 -0.027
N 0.058 -0.807 -1.078
C -0.003 -2.024 -1.769
N -0.661 -3.151 -1.413
N -0.420 -4.010 -2.367
N 0.348 -3.387 -3.250
C 0.910 -4.062 -4.430
N 2.273 -4.463 -4.297
N 0.647 -2.147 -2.922
C 0.087 1.566 0.245
N 0.097 2.689 0.959
H -0.373 3.721 6.536
H 0.727 4.483 1.480
H -1.741 1.691 3.595
H -1.758 -0.443 2.239
H 0.806 -3.365 -5.255
H 0.272 -4.926 -4.589
H 2.398 -5.125 -3.546
H 2.881 -3.671 -4.144
H 0.613 1.571 -0.698

Vibrational wavenumbers, cm⁻¹: 10, 27, 41, 50, 56, 61, 94, 114, 136, 146, 176, 199, 246, 269, 321, 336, 360, 408, 413, 423, 434, 444, 473, 481, 547, 558, 577, 624, 648, 655, 662, 681, 702, 731, 758, 773, 811, 840, 848, 876, 906, 930, 971, 1001, 1010, 1041, 1044, 1098, 1139, 1151, 1162, 1188, 1221, 1245, 1253, 1304, 1317, 1337, 1367, 1406, 1415, 1421, 1433, 1457, 1491, 1502, 1516, 1538, 1631, 1640, 1676, 2187, 3110, 3174, 3206, 3216, 3221, 3461, 3531, 3618, 3624
Zero-point energy: 533.4 kJ/mol
Entropy at 298.15 K (vibrations below 60 cm^-1 counted as 60): 588.0 J/(mol K)
Rotational constants (GHz): 1.158, 0.093, 0.092